Computed enthalpies of isomers (gas phase, 298.15 K, machine-learned potential, ±0.009 eV)

C5H5F3O3:

isomer,relative enthalpy (eV)
O=C(O)[C@@H](O)/C=C/C(F)(F)F,0.000
O=C(O)[C@@H](O)/C=C\C(F)(F)F,0.182

C7H8O3:

isomer,relative enthalpy (eV)
C#C[C@@H]1C[C@@H](C(=O)O)CO1,0.000
C#C[C@@H]1C[C@H](C(=O)O)CO1,0.014

C8H15NO3P2S:

isomer,relative enthalpy (eV)
CP(C)[C@@H]([P@@](C)c1cnoc1)S(C)(=O)=O,0.000
CP(C)[C@@H]([P@](C)c1cnoc1)S(C)(=O)=O,0.041